## Bonds broken and formed, computed (isolated molecules, 298.15 K, bond dissociation enthalpies in kcal/mol, ±0.5 kcal/mol)

N#CC1CCN(C#N)C1 + CCl → CC#N + N#CC1CCN(Cl)C1
Broken: C-N in N#CC1CCN(C#N)C1 105.9, C-Cl in CCl 83.6
Formed: C-C in CC#N 122.3, N-Cl in N#CC1CCN(Cl)C1 55.1
ΔH = 189.5 - 177.4 = 12.1 kcal/mol